Calculated conformers (isolated molecules, atoms numbered as in the SMILES, hydrogens last, machine-learned potential, ±0.1 kcal/mol):

**C(=C/N(Cc1ccccn1)[C@H]1CCCO1)/[C@@H]1CS[C@H]2CC[C@@H]12**

conformer,shape,ΔE (kcal/mol)
1,C1-C2-N3-C4 30°; C2-N3-C4-C5 -104°; N3-C4-C5-C6 -1°; C2-N3-C11-C12 160°; C2-C1-C16-C17 -111°,0.00
2,C1-C2-N3-C4 -16°; C2-N3-C4-C5 -58°; N3-C4-C5-C6 -27°; C2-N3-C11-C12 -63°; C2-C1-C16-C17 -128°,0.29
3,C1-C2-N3-C4 -15°; C2-N3-C4-C5 -64°; N3-C4-C5-C6 -22°; C2-N3-C11-C12 -63°; C2-C1-C16-C17 -96°,0.34
4,C1-C2-N3-C4 20°; C2-N3-C4-C5 -88°; N3-C4-C5-C6 -19°; C2-N3-C11-C12 53°; C2-C1-C16-C17 -141°,2.11

**C(=C/N1C[C@H]2CCC[C@@H]2[C@@H]2CC[C@@H]2C1)/c1ccccn1**

conformer,shape,ΔE (kcal/mol)
1,C1-C2-N3-C4 27°; C2-C1-C15-C16 -167°,0.00
2,C1-C2-N3-C4 19°; C2-C1-C15-C16 -159°,2.23
3,C1-C2-N3-C4 -25°; C2-C1-C15-C16 167°,2.23
4,C1-C2-N3-C4 175°; C2-C1-C15-C16 -171°,3.01
5,C1-C2-N3-C4 178°; C2-C1-C15-C16 -38°,3.06

**C(=C/N1C[C@@H]2CCC[C@H]2[C@@H]2CC[C@@H]2C1)/c1ccccn1**

conformer,shape,ΔE (kcal/mol)
1,C1-C2-N3-C4 -15°; C2-C1-C15-C16 159°,0.00
2,C1-C2-N3-C4 180°; C2-C1-C15-C16 33°,0.09
3,C1-C2-N3-C4 -21°; C2-C1-C15-C16 -37°,0.53
4,C1-C2-N3-C4 -21°; C2-C1-C15-C16 -38°,0.84
5,C1-C2-N3-C4 -159°; C2-C1-C15-C16 31°,1.97

**C(=C/N1C[C@@H]2CCC[C@@H]2[C@H]2CC[C@@H]2C1)/c1ccccn1**

conformer,shape,ΔE (kcal/mol)
1,C1-C2-N3-C4 27°; C2-C1-C15-C16 47°,0.00
2,C1-C2-N3-C4 -46°; C2-C1-C15-C16 -33°,0.73
3,C1-C2-N3-C4 -46°; C2-C1-C15-C16 -30°,0.75
4,C1-C2-N3-C4 169°; C2-C1-C15-C16 -26°,1.41
5,C1-C2-N3-C4 168°; C2-C1-C15-C16 -26°,2.05

**C(=C\N1C[C@H]2CCC[C@H]2[C@@H]2CC[C@@H]2C1)/c1ccccn1**

conformer,shape,ΔE (kcal/mol)
1,C1-C2-N3-C4 8°; C2-C1-C15-C16 180°,0.00
2,C1-C2-N3-C4 2°; C2-C1-C15-C16 179°,1.65
3,C1-C2-N3-C4 7°; C2-C1-C15-C16 -13°,1.74
4,C1-C2-N3-C4 -169°; C2-C1-C15-C16 177°,3.22
5,C1-C2-N3-C4 -3°; C2-C1-C15-C16 179°,3.28

**C(=C/N1CC[C@H](/N=N/c2nnsn2)S1)/c1cccnn1**

conformer,shape,ΔE (kcal/mol)
1,C1-C2-N3-C4 -64°; C5-C6-N7-N8 134°; N7-N8-C9-N10 -165°; C2-C1-C15-C16 -22°,0.00
2,C1-C2-N3-C4 63°; C5-C6-N7-N8 142°; N7-N8-C9-N10 -163°; C2-C1-C15-C16 21°,0.78
3,C1-C2-N3-C4 167°; C5-C6-N7-N8 130°; N7-N8-C9-N10 -32°; C2-C1-C15-C16 -14°,1.60
4,C1-C2-N3-C4 169°; C5-C6-N7-N8 128°; N7-N8-C9-N10 153°; C2-C1-C15-C16 -16°,2.10
5,C1-C2-N3-C4 -173°; C5-C6-N7-N8 -90°; N7-N8-C9-N10 37°; C2-C1-C15-C16 22°,4.20